**Conformers (computed, isolated molecules, atoms numbered as in the SMILES, hydrogens last, from a machine-learned potential, ±0.1 kcal/mol)**

CS[C@H]1CO[C@H](Br)C1

conformer: shape, relative energy (kcal/mol)
- 1: C1-S2-C3-C4 71°, 0.00
- 2: C1-S2-C3-C4 171°, 0.03
- 3: C1-S2-C3-C4 -62°, 0.32
- 4: C1-S2-C3-C4 -58°, 0.33

CS[C@H]1CO[C@H](C(C)(C)C)C1

- 1: C1-S2-C3-C4 71°; O5-C6-C7-C8 175°, 0.00
- 2: C1-S2-C3-C4 178°; O5-C6-C7-C8 -64°, 0.51
- 3: C1-S2-C3-C4 174°; O5-C6-C7-C8 -58°, 0.72
- 4: C1-S2-C3-C4 72°; O5-C6-C7-C8 180°, 0.81
- 5: C1-S2-C3-C4 -64°; O5-C6-C7-C8 -63°, 0.99

CS[C@H]1CO[C@H](C)C1

- 1: C1-S2-C3-C4 172°, 0.00
- 2: C1-S2-C3-C4 63°, 0.20
- 3: C1-S2-C3-C4 71°, 1.02
- 4: C1-S2-C3-C4 -63°, 1.64

CS[C@H]1CO[C@@H](C2CC2)C1

- 1: C1-S2-C3-C4 70°; O5-C6-C7-C8 -33°, 0.00
- 2: C1-S2-C3-C4 -56°; O5-C6-C7-C8 -81°, 0.10
- 3: C1-S2-C3-C4 -56°; O5-C6-C7-C8 -34°, 0.12
- 4: C1-S2-C3-C4 67°; O5-C6-C7-C8 -83°, 0.32
- 5: C1-S2-C3-C4 177°; O5-C6-C7-C8 -32°, 0.34

CS[C@H]1CO[C@@H](Cc2ccccc2)C1

- 1: C1-S2-C3-C4 -69°; O5-C6-C7-C8 65°; C6-C7-C8-C9 -76°, 0.00
- 2: C1-S2-C3-C4 68°; O5-C6-C7-C8 62°; C6-C7-C8-C9 -78°, 0.40
- 3: C1-S2-C3-C4 175°; O5-C6-C7-C8 64°; C6-C7-C8-C9 -75°, 0.78
- 4: C1-S2-C3-C4 69°; O5-C6-C7-C8 -177°; C6-C7-C8-C9 -98°, 0.88
- 5: C1-S2-C3-C4 -68°; O5-C6-C7-C8 -177°; C6-C7-C8-C9 -100°, 1.38

CS[C@H]1CO[C@H](Cl)C1

- 1: C1-S2-C3-C4 173°, 0.00
- 2: C1-S2-C3-C4 71°, 0.01
- 3: C1-S2-C3-C4 -62°, 0.30